## Enthalpies of homolysis of N#Cc1coc(O)n1 (computed, gas phase, 298.15 K, ±0.5 kcal/mol)

bond: radicals formed, enthalpy of homolysis (kcal/mol)
- C-C: [C]#N + Oc1n[c]co1, 137.5
- C-O: N#Cc1co[c]n1 + hydroxyl radical ([OH]), 123.3
- C-H: N#Cc1[c]oc(O)n1 + hydrogen atom ([H]), 123.5
- O-H: N#Cc1coc([O])n1 + hydrogen atom ([H]), 82.3